Calculated bond dissociation enthalpy by substituent (isolated molecules, 298.15 K, from a machine-learned potential, ±0.6 kcal/mol)

substituent: molecule; product; bond dissociation enthalpy (kcal/mol)
- methoxycarbonyl: COC(=O)C(=O)CCC(=O)CCO; COC(=O)C(=O)[CH]CC(=O)CCO + [H]; 92.5
- hydroxy: O=C(O)CCC(=O)CCO; O=C(O)[CH]CC(=O)CCO + [H]; 95.0
- methyl: CC(=O)CCC(=O)CCO; CC(=O)[CH]CC(=O)CCO + [H]; 94.2
- H: O=CCCC(=O)CCO; O=C[CH]CC(=O)CCO + [H]; 92.2
- propargyl: C#CCC(=O)CCC(=O)CCO; C#CCC(=O)[CH]CC(=O)CCO + [H]; 94.2
- carboxy: O=C(CCO)CCC(=O)C(=O)O; O=C(C[CH]C(=O)C(=O)O)CCO + [H]; 92.5

- aminomethyl: NCCNS(=O)(=O)c1cccc(CN)c1; NCCNS(=O)(=O)c1cc[c]c(CN)c1 + [H]; 113.8
- acetamido: CC(=O)Nc1cccc(S(=O)(=O)NCCN)c1; CC(=O)Nc1[c]ccc(S(=O)(=O)NCCN)c1 + [H]; 113.5
- carboxy: NCCNS(=O)(=O)c1cccc(C(=O)O)c1; NCCNS(=O)(=O)c1cc[c]c(C(=O)O)c1 + [H]; 114.2
- hydroxymethyl: NCCNS(=O)(=O)c1cccc(CO)c1; NCCNS(=O)(=O)c1cc[c]c(CO)c1 + [H]; 113.3
- methylsulfonyl: CS(=O)(=O)c1cccc(S(=O)(=O)NCCN)c1; CS(=O)(=O)c1[c]ccc(S(=O)(=O)NCCN)c1 + [H]; 113.5
- methoxycarbonyl: COC(=O)c1cccc(S(=O)(=O)NCCN)c1; COC(=O)c1[c]ccc(S(=O)(=O)NCCN)c1 + [H]; 114.3
- vinyl: C=Cc1cccc(S(=O)(=O)NCCN)c1; C=Cc1[c]ccc(S(=O)(=O)NCCN)c1 + [H]; 112.7
- formyl: NCCNS(=O)(=O)c1cccc(C=O)c1; NCCNS(=O)(=O)c1cc[c]c(C=O)c1 + [H]; 114.6
- mercapto: NCCNS(=O)(=O)c1cccc(S)c1; NCCNS(=O)(=O)c1cc[c]c(S)c1 + [H]; 113.1
- nitro: NCCNS(=O)(=O)c1cccc([N+](=O)[O-])c1; NCCNS(=O)(=O)c1cc[c]c([N+](=O)[O-])c1 + [H]; 115.9
- cyclopropyl: NCCNS(=O)(=O)c1cccc(C2CC2)c1; NCCNS(=O)(=O)c1cc[c]c(C2CC2)c1 + [H]; 113.0
- tert-butyl: CC(C)(C)c1cccc(S(=O)(=O)NCCN)c1; CC(C)(C)c1[c]ccc(S(=O)(=O)NCCN)c1 + [H]; 111.6
- isopropyl: CC(C)c1cccc(S(=O)(=O)NCCN)c1; CC(C)c1[c]ccc(S(=O)(=O)NCCN)c1 + [H]; 112.7
- methyl: Cc1cccc(S(=O)(=O)NCCN)c1; Cc1[c]ccc(S(=O)(=O)NCCN)c1 + [H]; 112.8
- acetoxy: CC(=O)Oc1cccc(S(=O)(=O)NCCN)c1; CC(=O)Oc1[c]ccc(S(=O)(=O)NCCN)c1 + [H]; 115.0
- chloro: NCCNS(=O)(=O)c1cccc(Cl)c1; NCCNS(=O)(=O)c1cc[c]c(Cl)c1 + [H]; 114.8
- amino: NCCNS(=O)(=O)c1cccc(N)c1; NCCNS(=O)(=O)c1cc[c]c(N)c1 + [H]; 113.5
- cyano: N#Cc1cccc(S(=O)(=O)NCCN)c1; N#Cc1[c]ccc(S(=O)(=O)NCCN)c1 + [H]; 114.9
- trifluoromethyl: NCCNS(=O)(=O)c1cccc(C(F)(F)F)c1; NCCNS(=O)(=O)c1cc[c]c(C(F)(F)F)c1 + [H]; 114.4
- methylthio: CSc1cccc(S(=O)(=O)NCCN)c1; CSc1[c]ccc(S(=O)(=O)NCCN)c1 + [H]; 113.5

- tert-butyl: CC(C)(C)CCc1cccc(Br)c1; CC(C)(C)CCc1[c]c(Br)ccc1 + [H]; 113.8
- methyl: CCCc1cccc(Br)c1; CCCc1[c]c(Br)ccc1 + [H]; 113.8
- hydroxymethyl: OCCCc1cccc(Br)c1; OCCCc1[c]c(Br)ccc1 + [H]; 113.8
- formyl: O=CCCc1cccc(Br)c1; O=CCCc1[c]c(Br)ccc1 + [H]; 113.5
- aminomethyl: NCCCc1cccc(Br)c1; NCCCc1[c]c(Br)ccc1 + [H]; 113.7
- acetyl: CC(=O)CCc1cccc(Br)c1; CC(=O)CCc1[c]c(Br)ccc1 + [H]; 113.5
- ethynyl: C#CCCc1cccc(Br)c1; C#CCCc1[c]c(Br)ccc1 + [H]; 113.8
- amino: NCCc1cccc(Br)c1; NCCc1[c]c(Br)ccc1 + [H]; 113.8
- methylthio: CSCCc1cccc(Br)c1; CSCCc1[c]c(Br)ccc1 + [H]; 113.7
- methoxy: COCCc1cccc(Br)c1; COCCc1[c]c(Br)ccc1 + [H]; 113.7
- benzyl: Brc1cccc(CCCc2ccccc2)c1; Brc1[c]c(CCCc2ccccc2)ccc1 + [H]; 113.7
- ethyl: CCCCc1cccc(Br)c1; CCCCc1[c]c(Br)ccc1 + [H]; 113.8
- mercapto: SCCc1cccc(Br)c1; SCCc1[c]c(Br)ccc1 + [H]; 113.7
- methoxycarbonyl: COC(=O)CCc1cccc(Br)c1; COC(=O)CCc1[c]c(Br)ccc1 + [H]; 113.7
- acetamido: CC(=O)NCCc1cccc(Br)c1; CC(=O)NCCc1[c]c(Br)ccc1 + [H]; 113.8
- carboxy: O=C(O)CCc1cccc(Br)c1; O=C(O)CCc1[c]c(Br)ccc1 + [H]; 113.6
- H: CCc1cccc(Br)c1; CCc1[c]c(Br)ccc1 + [H]; 113.8
- trifluoromethyl: FC(F)(F)CCc1cccc(Br)c1; FC(F)(F)CCc1[c]c(Br)ccc1 + [H]; 114.0
- hydroxy: OCCc1cccc(Br)c1; OCCc1[c]c(Br)ccc1 + [H]; 113.9
- nitro: O=[N+]([O-])CCc1cccc(Br)c1; O=[N+]([O-])CCc1[c]c(Br)ccc1 + [H]; 113.8